Distorted molecules: calculated positions (Å), displacements from the relaxed shape (Å), forces (meV/Å, ±9) and work on the way back, half of force times distance (meV); atoms in the order of the SMILES, hydrogens last

CC#C/C=C(/O)Cc1ccc(OC)cc1

atom x y z dx dy dz Fx Fy Fz work
C1 2.446 -4.696 2.068 0.053 -0.042 -0.062 -7547 3402 2461 348
C2 2.519 -3.177 1.994 -0.014 0.042 0.085 -805 -14730 3088 172
C3 2.605 -2.136 1.615 -0.050 -0.106 -0.106 1370 13252 -3160 569
C4 2.786 -0.728 1.493 -0.029 -0.098 -0.036 2788 891 3282 143
C5 2.304 0.054 0.593 0.090 0.004 0.052 -3932 -2504 -5358 321
O6 2.518 1.314 0.439 0.051 -0.069 0.024 -568 5778 -1383 230
C7 1.403 -0.599 -0.544 0.113 -0.055 -0.064 -7566 942 14453 916
C8 0.151 0.287 -0.596 0.155 0.061 -0.029 -3255 -2656 2634 371
C9 -0.214 0.888 -1.702 0.109 -0.102 -0.022 1001 2439 -2936 38
C10 -1.352 1.706 -1.775 0.158 -0.021 -0.027 -5806 2900 123 491
C11 -2.295 1.797 -0.654 0.094 0.098 0.020 1099 -509 -2562 -1
O12 -3.430 2.537 -0.582 0.137 0.162 0.041 -1158 -772 -1504 173
C13 -3.983 3.106 -1.842 -0.066 -0.028 -0.078 4214 3392 2151 270
C14 -2.074 0.937 0.446 0.006 0.001 -0.012 -11956 7400 3568 54
C15 -1.113 0.242 0.447 -0.209 0.026 -0.060 17950 -9243 1885 2052
H16 2.172 -4.942 3.155 0.038 -0.077 -0.012 320 149 -1445 -9
H17 1.464 -5.030 1.450 -0.147 0.038 -0.047 2679 522 1170 214
H18 3.283 -5.164 1.887 -0.040 0.010 -0.014 4271 -2347 -1587 86
H19 3.444 -0.065 2.162 -0.015 0.021 -0.045 -699 -1856 -208 10
H20 1.851 1.947 -0.162 0.067 0.176 -0.022 2133 -3473 2290 259
H21 1.072 -1.638 -0.085 -0.037 -0.053 0.133 728 1945 -1189 144
H22 1.834 -0.713 -1.309 0.047 -0.185 0.144 5925 -1264 -11009 536
H23 0.557 0.944 -2.483 0.203 -0.067 0.042 -663 -50 -231 70
H24 -1.907 2.348 -2.678 -0.182 0.044 -0.043 2665 -1981 1890 327
H25 -3.029 4.085 -1.836 0.147 0.176 0.130 -3051 -2592 -1493 549
H26 -4.887 3.637 -1.555 -0.016 0.041 -0.020 -3 -416 -38 8
H27 -4.090 2.449 -2.728 -0.068 -0.046 -0.085 460 305 770 55
H28 -2.782 0.927 1.541 -0.004 -0.003 0.259 1709 341 -3712 485
H29 -0.565 -0.265 1.405 0.101 0.099 0.015 -2301 733 -1951 95

Sum of the work: 8978 meV. Energy above the relaxed shape: 9110 meV

C=CCCC#CCN

atom x y z dx dy dz Fx Fy Fz work
C1 -0.505 -2.752 -1.867 -0.046 -0.035 -0.017 1042 1643 1555 66
C2 -0.367 -1.768 -0.843 -0.025 0.103 -0.015 2493 -7325 -3781 380
C3 0.771 -2.012 0.088 -0.015 -0.121 -0.066 -2464 6697 1929 450
C4 1.564 -0.570 0.162 -0.004 0.000 -0.017 1039 -3692 243 4
C5 0.812 0.489 0.609 0.066 -0.075 0.007 -7392 9536 3277 590
C6 0.040 1.538 0.959 -0.002 0.062 -0.005 4812 -7279 -2654 224
C7 -0.883 2.687 1.315 -0.074 0.079 -0.045 2931 -4853 3798 386
N8 -1.345 3.403 0.315 -0.005 -0.001 0.060 -2343 2309 -5521 161
H9 -1.288 -2.784 -2.662 0.004 -0.124 -0.126 703 177 952 70
H10 0.340 -3.517 -1.921 0.063 -0.025 0.103 -1448 1026 -108 64
H11 -1.079 -1.099 -0.676 0.015 0.005 0.003 -2633 2979 767 11
H12 0.386 -2.062 1.107 -0.013 0.018 -0.051 111 -684 32 8
H13 1.443 -2.700 -0.153 -0.028 0.003 -0.058 2394 -3135 -1134 5
H14 2.431 -0.650 0.803 0.013 0.015 -0.054 370 -387 179 5
H15 1.918 -0.366 -0.801 -0.055 0.005 0.014 638 247 -1636 28
H16 -0.222 3.205 1.944 0.021 -0.065 -0.070 284 1383 1303 88
H17 -1.653 2.198 1.900 -0.004 -0.039 -0.046 -337 386 308 14
H18 -1.861 2.765 -0.295 0.020 -0.042 0.063 -423 445 209 7
H19 -0.602 3.648 -0.328 -0.029 -0.107 -0.025 222 526 282 35

Sum of the work: 2596 meV. Energy above the relaxed shape: 2611 meV

CN(/C=C\C#N)CO

atom x y z dx dy dz Fx Fy Fz work
C1 -1.297 -1.465 -0.587 0.000 0.000 0.000 -7 11 34 0
N2 -0.496 -0.501 0.147 0.000 0.000 0.000 -262 321 142 0
C3 -0.936 0.780 0.213 0.000 0.000 0.000 -46 -217 -16 0
C4 -0.257 1.935 0.427 0.000 0.000 0.000 42 140 37 0
C5 1.154 2.055 0.455 0.000 0.000 0.000 -96 -64 -34 0
N6 2.313 2.138 0.425 0.000 0.000 0.000 60 -90 -49 0
C7 0.893 -0.849 0.349 0.000 0.000 0.000 -1268 -1655 1021 0
O8 1.622 -0.851 -0.796 -0.078 -0.177 -0.009 3468 5930 -794 656
H9 -1.168 -2.451 -0.144 0.000 0.000 0.000 9 1 3 0
H10 -1.007 -1.510 -1.637 0.000 0.000 0.000 8 -4 -4 0
H11 -2.347 -1.189 -0.521 0.000 0.000 0.000 8 5 -4 0
H12 -2.009 0.870 0.092 0.000 0.000 0.000 6 16 -11 0
H13 -0.824 2.847 0.520 0.000 0.000 0.000 18 -15 -3 0
H14 0.915 -1.908 0.592 0.000 0.000 0.000 -434 -133 745 0
H15 1.268 -0.279 1.196 0.000 0.000 0.000 219 144 -230 0
H16 2.096 0.203 -0.741 0.000 0.000 0.000 -1724 -4390 -838 0

Sum of the work: 656 meV. Energy above the relaxed shape: 783 meV

O=[N+]([O-])c1ccc(CSSCCF)cc1

atom x y z dx dy dz Fx Fy Fz work
O1 -3.776 -1.106 1.534 -0.001 -0.003 -0.116 -4137 -2931 -626 -43
N2 -3.035 -0.339 2.021 -0.095 -0.021 -0.053 233 -1159 -5659 -151
O3 -2.694 -0.154 3.076 0.133 -0.173 -0.166 466 512 12017 1011
C4 -2.203 0.288 1.236 -0.200 0.023 0.131 10633 6497 -11336 1731
C5 -0.893 1.127 1.500 0.165 -0.045 -0.051 -13540 -5480 12243 1306
C6 -0.098 1.517 0.690 0.079 -0.201 0.065 3977 1178 -10060 288
C7 -0.201 1.313 -0.706 0.042 -0.044 0.014 -173 -841 -2868 5
C8 0.783 1.836 -1.706 0.022 -0.053 -0.016 2970 1783 3313 41
S9 2.109 0.609 -2.266 0.082 -0.040 -0.122 -144 428 2623 174
S10 2.864 0.110 -0.157 -0.035 -0.105 0.203 1413 3209 -4109 610
C11 1.886 -1.175 0.253 -0.038 0.006 -0.013 -4397 -2225 -6001 -116
C12 2.033 -2.488 -0.603 -0.123 -0.064 -0.048 11093 6365 4072 984
F13 1.491 -3.469 -0.217 0.122 -0.020 -0.169 -7419 -9122 3866 688
C14 -1.279 0.537 -1.249 -0.065 0.094 -0.113 5385 4377 3829 186
C15 -1.954 0.160 -0.203 0.149 0.269 0.026 -10857 -8431 2640 1908
H16 -1.143 1.353 2.567 -0.121 -0.084 -0.029 2119 657 -561 148
H17 0.540 2.208 0.880 -0.035 -0.214 -0.071 4485 3974 1817 568
H18 0.277 2.142 -2.543 -0.022 -0.002 0.103 -1104 490 -2311 107
H19 1.298 2.843 -1.273 0.032 0.073 0.027 -822 -2438 -977 115
H20 2.272 -1.191 1.119 0.002 0.135 -0.171 1954 -1535 7284 724
H21 0.842 -0.858 0.248 -0.027 0.061 -0.041 -48 -288 422 17
H22 1.853 -2.218 -1.502 -0.016 0.045 0.091 -1225 1527 -6496 251
H23 3.228 -2.894 -0.457 0.032 -0.153 0.050 -2012 2244 -1092 231
H24 -1.263 0.151 -2.173 -0.001 0.001 0.004 -448 -1123 -3152 7
H25 -2.754 -0.762 -0.614 0.103 0.057 -0.085 1599 2333 1124 -101

Sum of the work: 10691 meV. Energy above the relaxed shape: 10633 meV